Bonds broken and formed, calculated (gas phase, 298.15 K, bond dissociation enthalpies in kJ/mol, from a machine-learned potential, ±2 kJ/mol)

N#Cc1ccc(C2CCN2)cc1 + ClCl (chlorine) → N#Cc1ccc(C2(Cl)CCN2)cc1 + Cl (hydrogen chloride): ΔH -142.2 kJ/mol
  broken: C-H in N#Cc1ccc(C2CCN2)cc1 332.5, Cl-Cl in ClCl (chlorine) 242.0
  formed: C-Cl in N#Cc1ccc(C2(Cl)CCN2)cc1 285.6, H-Cl in Cl (hydrogen chloride) 431.1